Calculated reaction enthalpies from bond strengths (gas phase, 298.15 K, bond dissociation enthalpies in kJ/mol, machine-learned potential, ±3 kJ/mol)

Cc1cccc(Cc2ccccc2)n1 + chlorine, ClCl → hydrogen chloride, Cl + Cc1cccc(C(Cl)c2ccccc2)n1: ΔH -117.9 kJ/mol
  broken: H-C in Cc1cccc(Cc2ccccc2)n1 341.8, Cl-Cl in chlorine, ClCl 242.0
  formed: H-Cl in hydrogen chloride, Cl 431.1, C-Cl in Cc1cccc(C(Cl)c2ccccc2)n1 270.6